Computed conformers (isolated molecules, atoms numbered as in the SMILES, hydrogens last, ±0.004 eV):

**C=Cc1cccc(/C=C/CN)c1**

{"conformer": "1", "shape": "C1-C2-C3-C4 174°; C6-C7-C8-C9 7°; C8-C9-C10-N11 -124°; C9-C10-N11-H23 66°", "relative_energy_ev": 0.000}
{"conformer": "2", "shape": "C1-C2-C3-C4 179°; C6-C7-C8-C9 -11°; C8-C9-C10-N11 -124°; C9-C10-N11-H23 66°", "relative_energy_ev": 0.001}
{"conformer": "3", "shape": "C1-C2-C3-C4 0°; C6-C7-C8-C9 -10°; C8-C9-C10-N11 124°; C9-C10-N11-H23 176°", "relative_energy_ev": 0.003}
{"conformer": "4", "shape": "C1-C2-C3-C4 -174°; C6-C7-C8-C9 170°; C8-C9-C10-N11 126°; C9-C10-N11-H23 177°", "relative_energy_ev": 0.005}
{"conformer": "5", "shape": "C1-C2-C3-C4 -174°; C6-C7-C8-C9 165°; C8-C9-C10-N11 -124°; C9-C10-N11-H23 67°", "relative_energy_ev": 0.006}

**C=Cc1cccc(/C=C\CN)c1**

{"conformer": "1", "shape": "C1-C2-C3-C4 173°; C6-C7-C8-C9 -144°; C8-C9-C10-N11 143°; C9-C10-N11-H23 -67°", "relative_energy_ev": 0.000}
{"conformer": "2", "shape": "C1-C2-C3-C4 -14°; C6-C7-C8-C9 142°; C8-C9-C10-N11 -141°; C9-C10-N11-H23 -177°", "relative_energy_ev": 0.006}
{"conformer": "3", "shape": "C1-C2-C3-C4 -165°; C6-C7-C8-C9 144°; C8-C9-C10-N11 103°; C9-C10-N11-H23 69°", "relative_energy_ev": 0.015}
{"conformer": "4", "shape": "C1-C2-C3-C4 179°; C6-C7-C8-C9 -42°; C8-C9-C10-N11 109°; C9-C10-N11-H23 -52°", "relative_energy_ev": 0.034}

**C=Cc1cccc(/C=C/COC)c1**

{"conformer": "1", "shape": "C1-C2-C3-C4 -2°; C6-C7-C8-C9 165°; C8-C9-C10-O11 123°; C9-C10-O11-C12 -69°", "relative_energy_ev": 0.000}
{"conformer": "2", "shape": "C1-C2-C3-C4 -4°; C6-C7-C8-C9 12°; C8-C9-C10-O11 -124°; C9-C10-O11-C12 70°", "relative_energy_ev": 0.002}
{"conformer": "3", "shape": "C1-C2-C3-C4 -3°; C6-C7-C8-C9 -9°; C8-C9-C10-O11 -121°; C9-C10-O11-C12 71°", "relative_energy_ev": 0.004}
{"conformer": "4", "shape": "C1-C2-C3-C4 -5°; C6-C7-C8-C9 166°; C8-C9-C10-O11 -1°; C9-C10-O11-C12 178°", "relative_energy_ev": 0.009}
{"conformer": "5", "shape": "C1-C2-C3-C4 -6°; C6-C7-C8-C9 13°; C8-C9-C10-O11 1°; C9-C10-O11-C12 -178°", "relative_energy_ev": 0.011}

**C=Cc1cccc(/C=C/OC(C)=O)c1**

{"conformer": "1", "shape": "C1-C2-C3-C4 -174°; C6-C7-C8-C9 9°; C8-C9-O10-C11 -179°; C9-O10-C11-C12 -179°", "relative_energy_ev": 0.000}
{"conformer": "2", "shape": "C1-C2-C3-C4 6°; C6-C7-C8-C9 166°; C8-C9-O10-C11 -180°; C9-O10-C11-C12 180°", "relative_energy_ev": 0.001}
{"conformer": "3", "shape": "C1-C2-C3-C4 0°; C6-C7-C8-C9 -17°; C8-C9-O10-C11 177°; C9-O10-C11-C12 180°", "relative_energy_ev": 0.003}
{"conformer": "4", "shape": "C1-C2-C3-C4 -165°; C6-C7-C8-C9 163°; C8-C9-O10-C11 177°; C9-O10-C11-C12 180°", "relative_energy_ev": 0.004}